Computed conformers (isolated molecules, atoms numbered as in the SMILES, hydrogens last, ±0.4 kJ/mol):

CP(C)[C@@]1(NC(=O)[C@@]23CCC[C@@H]2NCS3)CCC[C@H](O)CNC1

conformer: shape, relative energy (kJ/mol)
1: C1-P2-C4-N5 67°; P2-C4-N5-C6 70°; C4-N5-C6-O7 -15°; N5-C6-C8-C9 135°; C18-C19-O20-H48 -110°; hydrogen bond N13-H···O20 2.12 Å; hydrogen bond O20-H···N22 1.93 Å, 0.00
2: C1-P2-C4-N5 53°; P2-C4-N5-C6 -122°; C4-N5-C6-O7 0°; N5-C6-C8-C9 127°; C18-C19-O20-H48 -91°, 0.80
3: C1-P2-C4-N5 -50°; P2-C4-N5-C6 -167°; C4-N5-C6-O7 -6°; N5-C6-C8-C9 47°; C18-C19-O20-H48 60°; hydrogen bond N22-H···O7 2.13 Å, 7.20
4: C1-P2-C4-N5 55°; P2-C4-N5-C6 -92°; C4-N5-C6-O7 0°; N5-C6-C8-C9 33°; C18-C19-O20-H48 -104°; hydrogen bond O20-H···N22 2.01 Å, 7.48
5: C1-P2-C4-N5 50°; P2-C4-N5-C6 -174°; C4-N5-C6-O7 -1°; N5-C6-C8-C9 130°; C18-C19-O20-H48 58°; hydrogen bond N22-H···O7 2.12 Å, 8.96

CP(C)[C@@]1(NC(=O)[C@@]23CCC[C@H]2NCS3)CCC[C@H](O)CNC1

1: C1-P2-C4-N5 -166°; P2-C4-N5-C6 91°; C4-N5-C6-O7 -7°; N5-C6-C8-C9 54°; C18-C19-O20-H48 179°; hydrogen bond N13-H···O7 2.09 Å, 0.00
2: C1-P2-C4-N5 -167°; P2-C4-N5-C6 86°; C4-N5-C6-O7 3°; N5-C6-C8-C9 158°; C18-C19-O20-H48 -54°, 3.51
3: C1-P2-C4-N5 56°; P2-C4-N5-C6 91°; C4-N5-C6-O7 -15°; N5-C6-C8-C9 54°; C18-C19-O20-H48 66°; hydrogen bond N13-H···O7 2.10 Å, 4.45
4: C1-P2-C4-N5 70°; P2-C4-N5-C6 -101°; C4-N5-C6-O7 5°; N5-C6-C8-C9 -146°; C18-C19-O20-H48 -60°; hydrogen bond N5-H···N13 1.91 Å, 4.96
5: C1-P2-C4-N5 47°; P2-C4-N5-C6 43°; C4-N5-C6-O7 2°; N5-C6-C8-C9 -166°; C18-C19-O20-H48 -57°; hydrogen bond N5-H···N13 2.18 Å; hydrogen bond N5-H···N22 2.10 Å; hydrogen bond O20-H···N13 2.11 Å, 8.99